**Electron affinities of radicals (computed, gas phase, 298.15 K, from a machine-learned potential, ±0.5 kcal/mol)**

radical,anion,electron affinity (kcal/mol)
[C]#CCC#CCN,[C-]#CCC#CCN,71.3
C#CCC#CC[NH],C#CCC#CC[NH-],23.3
[CH2]C(=O)CC(Br)CCCO,[CH2-]C(=O)CC(Br)CCCO,63.3
CC(=O)CC(Br)CCC[O],CC(=O)CC(Br)CCC[O-],61.5